Calculated isomers of C4H3F3O3 (gas phase, 298.15 K, from a machine-learned potential, ±0.8 kJ/mol)

| isomer | ΔH relative to the lowest isomer listed (kJ/mol) |
| --- | --- |
| O=C(O)[C@@H]1O[C@H]1C(F)(F)F | 0.0 |
| O=C(O)[C@@H]1O[C@@H]1C(F)(F)F | 13.9 |